Relaxed molecules: calculated positions (Å); atoms in the order of the SMILES, hydrogens last

atom,x (Å),y (Å),z (Å)
N1,-0.427,2.833,-0.961
C2,-0.634,1.804,-0.480
C3,-0.807,0.479,0.102
C4,0.454,-0.350,-0.024
N5,1.564,-0.021,-0.545
C6,0.365,-1.732,0.543
O7,-0.639,-2.150,1.064
H8,-1.079,0.564,1.154
H9,-1.632,-0.040,-0.386
H10,1.548,0.934,-0.909
H11,1.286,-2.323,0.445

Bonds of each atom but hydrogen, with their lengths:
N1: C2 1.155
C2: N1 1.155, C3 1.457
C3: C2 1.457, C4 1.514, H8 1.090, H9 1.090
C4: C3 1.514, N5 1.270, C6 1.496
N5: C4 1.270, H10 1.022
C6: C4 1.496, O7 1.206, H11 1.099
O7: C6 1.206

Double bonds: C4=N5, C6=O7
Triple bond: N1#C2

SMILES: N#CCC(=N)C=O


atom,x (Å),y (Å),z (Å)
O1,0.806,-2.949,0.469
C2,1.485,-1.996,0.774
O3,2.736,-2.142,1.265
C4,1.130,-0.573,0.672
C5,-0.097,-0.106,0.386
C6,-0.364,1.342,0.220
C7,-0.088,1.981,-1.127
C8,0.728,2.357,0.074
C9,-1.273,-0.997,0.206
C10,-2.143,-0.857,-0.969
O11,-2.557,-0.361,0.298
H12,2.900,-3.092,1.289
H13,1.941,0.115,0.855
H14,-1.274,1.675,0.697
H15,0.391,1.359,-1.868
H16,-0.814,2.684,-1.507
H17,0.555,3.323,0.522
H18,1.754,2.027,0.098
H19,-1.222,-1.968,0.672
H20,-1.917,-0.094,-1.704
H21,-2.677,-1.728,-1.323

Bonds of each atom but hydrogen, with their lengths:
O1: C2 1.209
C2: O1 1.209, O3 1.352, C4 1.470
O3: C2 1.352, H12 0.964
C4: C2 1.470, C5 1.344, H13 1.079
C5: C4 1.344, C6 1.482, C9 1.486
C6: C5 1.482, C7 1.516, C8 1.498, H14 1.080
C7: C6 1.516, C8 1.500, H15 1.080, H16 1.080
C8: C6 1.498, C7 1.500, H17 1.079, H18 1.078
C9: C5 1.486, C10 1.469, O11 1.436, H19 1.078
C10: C9 1.469, O11 1.422, H20 1.083, H21 1.081
O11: C9 1.436, C10 1.422

Double bonds: O1=C2, C4=C5

SMILES: O=C(O)/C=C(/C1CC1)[C@@H]1CO1


atom,x (Å),y (Å),z (Å)
C1,-0.800,1.257,-2.951
C2,-0.017,1.023,-1.883
C3,-0.468,0.200,-0.768
C4,0.274,-0.061,0.318
C5,-0.147,-0.879,1.455
C6,-1.358,-1.575,1.509
C7,-1.665,-2.319,2.637
N8,-0.868,-2.426,3.707
C9,0.289,-1.763,3.651
C10,0.686,-0.990,2.567
O11,1.239,1.503,-1.712
C12,1.744,2.324,-2.748
H13,-1.786,0.820,-2.971
H14,-0.494,1.858,-3.791
H15,-1.469,-0.198,-0.871
H16,1.265,0.370,0.379
H17,-2.058,-1.551,0.686
H18,-2.599,-2.863,2.688
H19,0.931,-1.854,4.518
H20,1.639,-0.480,2.589
H21,2.739,2.622,-2.437
H22,1.119,3.208,-2.881
H23,1.800,1.774,-3.688

Bonds of each atom but hydrogen, with their lengths:
C1: C2 1.345, H13 1.079, H14 1.077
C2: C1 1.345, C3 1.457, O11 1.355
C3: C2 1.457, C4 1.341, H15 1.082
C4: C3 1.341, C5 1.463, H16 1.082
C5: C4 1.463, C6 1.398, C10 1.394
C6: C5 1.398, C7 1.386, H17 1.081
C7: C6 1.386, N8 1.338, H18 1.082
N8: C7 1.338, C9 1.335
C9: N8 1.335, C10 1.389, H19 1.083
C10: C5 1.394, C9 1.389, H20 1.081
O11: C2 1.355, C12 1.415
C12: O11 1.415, H21 1.084, H22 1.091, H23 1.091

Double bonds: C1=C2, C3=C4
Aromatic bonds: C5:C6, C5:C10, C6:C7, C7:N8, N8:C9, C9:C10

SMILES: C=C(/C=C/c1ccncc1)OC


atom,x (Å),y (Å),z (Å)
O1,-0.365,-1.513,-1.323
C2,-0.315,-0.634,-0.482
C3,-1.543,-0.060,0.068
C4,-1.563,0.882,1.021
O5,-2.663,1.428,1.566
C6,1.028,-0.149,0.038
C7,2.153,-0.539,-0.882
F8,3.341,-0.269,-0.272
F9,2.105,0.218,-2.006
H10,-2.464,-0.460,-0.338
H11,-0.667,1.299,1.458
H12,-3.446,1.045,1.158
H13,1.051,0.934,0.155
H14,1.206,-0.596,1.018
H15,2.142,-1.584,-1.176

Bonds of each atom but hydrogen, with their lengths:
O1: C2 1.218
C2: O1 1.218, C3 1.463, C6 1.520
C3: C2 1.463, C4 1.340, H10 1.083
C4: C3 1.340, O5 1.344, H11 1.081
O5: C4 1.344, H12 0.962
C6: C2 1.520, C7 1.505, H13 1.090, H14 1.092
C7: C6 1.505, F8 1.362, F9 1.356, H15 1.086
F8: C7 1.362
F9: C7 1.356

Double bonds: O1=C2, C3=C4

SMILES: O=C(/C=C/O)CC(F)F


atom,x (Å),y (Å),z (Å)
C1,1.029,0.982,-1.931
O2,0.717,0.398,-0.675
C3,-0.606,-0.096,-0.620
O4,-0.822,-1.108,-1.547
C5,-0.860,-0.611,0.796
O6,-0.246,-1.879,0.948
C7,-0.379,0.341,1.880
O8,1.029,0.279,2.018
H9,0.369,1.830,-2.132
H10,0.929,0.252,-2.732
H11,2.056,1.329,-1.873
H12,-1.298,0.714,-0.870
H13,-0.481,-1.912,-1.135
H14,-1.936,-0.763,0.889
H15,0.626,-1.699,1.322
H16,-0.794,0.038,2.839
H17,-0.718,1.358,1.660
H18,1.386,0.548,1.163

Bonds of each atom but hydrogen, with their lengths:
C1: O2 1.420, H9 1.093, H10 1.088, H11 1.086
O2: C1 1.420, C3 1.413
C3: O2 1.413, O4 1.389, C5 1.528, H12 1.094
O4: C3 1.389, H13 0.966
C5: C3 1.528, O6 1.417, C7 1.521, H14 1.091
O6: C5 1.417, H15 0.966
C7: C5 1.521, O8 1.416, H16 1.088, H17 1.094
O8: C7 1.416, H18 0.965

SMILES: CO[C@@H](O)[C@@H](O)CO


atom,x (Å),y (Å),z (Å)
N1,-2.840,-1.069,-1.383
C2,-2.059,-1.247,-2.606
C3,-0.582,-1.321,-2.271
C4,-0.049,-0.035,-1.710
O5,-0.690,0.990,-1.620
C6,1.422,-0.038,-1.259
O7,2.145,-0.948,-1.594
C8,1.864,1.110,-0.385
C9,1.318,0.905,1.010
C10,1.927,-0.012,1.865
C11,1.430,-0.236,3.144
C12,0.312,0.470,3.547
F13,-0.174,0.264,4.782
C14,-0.323,1.382,2.725
C15,0.187,1.592,1.449
H16,-3.819,-1.234,-1.568
H17,-2.757,-0.113,-1.067
H18,-2.355,-2.190,-3.063
H19,-2.222,-0.456,-3.345
H20,0.022,-1.571,-3.148
H21,-0.391,-2.108,-1.539
H22,2.951,1.120,-0.380
H23,1.486,2.044,-0.797
H24,2.799,-0.558,1.530
H25,1.894,-0.939,3.819
H26,-1.195,1.910,3.081
H27,-0.301,2.291,0.784

Bonds of each atom but hydrogen, with their lengths:
N1: C2 1.462, H16 1.010, H17 1.010
C2: N1 1.462, C3 1.516, H18 1.089, H19 1.095
C3: C2 1.516, C4 1.501, H20 1.094, H21 1.092
C4: C3 1.501, O5 1.212, C6 1.539
O5: C4 1.212
C6: C4 1.539, O7 1.210, C8 1.509
O7: C6 1.210
C8: C6 1.509, C9 1.512, H22 1.087, H23 1.089
C9: C8 1.512, C10 1.394, C15 1.394
C10: C9 1.394, C11 1.390, H24 1.082
C11: C10 1.390, C12 1.382, H25 1.079
C12: C11 1.382, F13 1.343, C14 1.382
F13: C12 1.343
C14: C12 1.382, C15 1.390, H26 1.080
C15: C9 1.394, C14 1.390, H27 1.081

Double bonds: C4=O5, C6=O7
Aromatic bonds: C9:C10, C9:C15, C10:C11, C11:C12, C12:C14, C14:C15

SMILES: NCCC(=O)C(=O)Cc1ccc(F)cc1


atom,x (Å),y (Å),z (Å)
O1,-1.268,0.969,2.086
C2,-1.013,0.882,0.913
C3,0.368,0.524,0.399
C4,0.263,-0.436,-0.764
O5,-0.401,-0.202,-1.741
S6,1.188,-1.934,-0.531
H7,-1.771,1.064,0.136
H8,0.820,1.438,0.008
H9,0.975,0.143,1.216
H10,0.838,-2.446,-1.717

Bonds of each atom but hydrogen, with their lengths:
O1: C2 1.204
C2: O1 1.204, C3 1.516, H7 1.101
C3: C2 1.516, C4 1.512, H8 1.092, H9 1.087
C4: C3 1.512, O5 1.204, S6 1.776
O5: C4 1.204
S6: C4 1.776, H10 1.338

Double bonds: O1=C2, C4=O5

SMILES: O=CCC(=O)S


atom,x (Å),y (Å),z (Å)
C1,-0.363,2.380,-0.797
C2,0.061,1.936,0.595
C3,-0.495,0.568,0.959
C4,0.126,-0.541,0.157
O5,1.203,-0.500,-0.381
O6,-0.666,-1.634,0.134
C7,-0.102,-2.766,-0.528
S8,1.129,-3.644,0.447
H9,-0.001,1.684,-1.554
H10,-1.450,2.432,-0.874
H11,0.036,3.365,-1.035
H12,1.148,1.903,0.659
H13,-0.284,2.658,1.335
H14,-1.577,0.525,0.835
H15,-0.293,0.329,2.007
H16,-0.928,-3.450,-0.685
H17,0.330,-2.459,-1.475
H18,2.123,-2.786,0.197

Bonds of each atom but hydrogen, with their lengths:
C1: C2 1.521, H9 1.090, H10 1.091, H11 1.089
C2: C1 1.521, C3 1.521, H12 1.089, H13 1.090
C3: C2 1.521, C4 1.503, H14 1.090, H15 1.094
C4: C3 1.503, O5 1.205, O6 1.350
O5: C4 1.205
O6: C4 1.350, C7 1.428
C7: O6 1.428, S8 1.799, H16 1.084, H17 1.085
S8: C7 1.799, H18 1.337

Double bond: C4=O5

SMILES: CCCC(=O)OCS